## Calculated bond lengths and angles (isolated molecules, atoms numbered as in the SMILES, hydrogens last)

### BrCNc1cccc(C2CC2)c1

bond: length (Å)
Br1-C2: 2.023
C2-N3: 1.391
N3-C4: 1.402
C4:C5: 1.392
C5:C6: 1.392
C6:C7: 1.386
C7:C8: 1.399
C8-C9: 1.483
C9-C10: 1.509
C10-C11: 1.497
C8:C12: 1.389
C12:C4: 1.397
C11-C9: 1.508

angle: value (degrees)
Br1-C2-N3: 115.0
C2-N3-C4: 122.4
N3-C4-C5: 122.2
N3-C4-C12: 118.2
C5-C4-C12: 119.6
C4-C5-C6: 119.1
C5-C6-C7: 121.3
C6-C7-C8: 120.0
C7-C8-C9: 122.0
C7-C8-C12: 118.6
C9-C8-C12: 119.3
C8-C9-C10: 120.2
C8-C9-C11: 120.5
C10-C9-C11: 59.5

### Brc1cccc(NCC2CC2)c1

bond: length (Å)
Br1-C2: 1.892
C2:C3: 1.384
C3:C4: 1.395
C4:C5: 1.383
C5:C6: 1.403
C6-N7: 1.386
N7-C8: 1.450
C8-C9: 1.499
C9-C10: 1.505
C10-C11: 1.505
C6:C12: 1.398
C12:C2: 1.389
C11-C9: 1.498

angle: value (degrees)
Br1-C2-C3: 119.1
Br1-C2-C12: 118.2
C3-C2-C12: 122.7
C2-C3-C4: 117.6
C3-C4-C5: 121.1
C4-C5-C6: 120.6
C5-C6-N7: 119.6
C5-C6-C12: 118.8
N7-C6-C12: 121.6
C6-N7-C8: 120.4
N7-C8-C9: 109.8
C8-C9-C10: 118.4
C8-C9-C11: 119.0
C10-C9-C11: 60.1

### C#CCNc1cccc(-c2ccccc2)c1

bond: length (Å)
C1#C2: 1.205
C2-C3: 1.472
C3-N4: 1.448
N4-C5: 1.398
C5:C6: 1.399
C6:C7: 1.385
C7:C8: 1.391
C8:C9: 1.394
C9-C10: 1.479
C10:C11: 1.398
C11:C12: 1.389
C12:C13: 1.391
C13:C14: 1.391
C14:C15: 1.390
C9:C16: 1.398
C16:C5: 1.393
C15:C10: 1.397

angle: value (degrees)
C1-C2-C3: 178.6
C2-C3-N4: 114.9
C3-N4-C5: 119.9
N4-C5-C6: 118.8
N4-C5-C16: 122.2
C6-C5-C16: 119.0
C5-C6-C7: 120.2
C6-C7-C8: 120.8
C7-C8-C9: 119.7
C8-C9-C10: 120.8
C8-C9-C16: 119.5
C10-C9-C16: 119.7
C9-C10-C11: 120.7
C9-C10-C15: 120.8

### C#CCNc1cccc(C(C)=O)c1

bond: length (Å)
C1#C2: 1.205
C2-C3: 1.470
C3-N4: 1.450
N4-C5: 1.395
C5:C6: 1.403
C6:C7: 1.384
C7:C8: 1.393
C8:C9: 1.392
C9-C10: 1.496
C10-C11: 1.508
C10=O12: 1.215
C9:C13: 1.396
C13:C5: 1.392

angle: value (degrees)
C1-C2-C3: 178.5
C2-C3-N4: 114.5
C3-N4-C5: 119.8
N4-C5-C6: 118.8
N4-C5-C13: 122.4
C6-C5-C13: 118.7
C5-C6-C7: 120.7
C6-C7-C8: 120.5
C7-C8-C9: 119.1
C8-C9-C10: 121.9
C8-C9-C13: 120.4
C10-C9-C13: 117.6
C9-C10-C11: 118.5
C9-C10-O12: 120.7